Reaction enthalpies from bond strengths, computed (isolated molecules, 298.15 K, bond dissociation enthalpies in kJ/mol, ±2 kJ/mol)

NC(=O)CSCBr + Cl → NC(=O)CCl + SCBr: ΔH 30.4 kJ/mol
  broken: C-S in NC(=O)CSCBr 300.5, Cl-H in Cl 431.1
  formed: C-Cl in NC(=O)CCl 335.7, S-H in SCBr 365.5

C=CC=CCOCC=C + CCl → C=CCOCC + C=CC=CCl: ΔH -4.9 kJ/mol
  broken: C-C in C=CC=CCOCC=C 412.6, C-Cl in CCl 349.7
  formed: C-C in C=CCOCC 366.0, C-Cl in C=CC=CCl 401.2